**Computed electron affinities of radicals (gas phase, 298.15 K, machine-learned potential, ±0.6 kcal/mol)**

radical: anion, electron affinity (kcal/mol)
[NH]CC(=O)CC(O)c1ccccc1: [NH-]CC(=O)CC(O)c1ccccc1, 33.3
N[CH]C(=O)CC(O)c1ccccc1: N[CH-]C(=O)CC(O)c1ccccc1, 40.3
[NH]c1ccc(C2CCC2=O)cc1: [NH-]c1ccc(C2CCC2=O)cc1, 40.3
Nc1ccc([C]2CCC2=O)cc1: Nc1ccc([C-]2CCC2=O)cc1, 41.1
Nc1ccc(C2C[CH]C2=O)cc1: Nc1ccc(C2C[CH-]C2=O)cc1, 45.6
CN(CCCc1ccc2ccccc2c1)C1CCC([O])C1: CN(CCCc1ccc2ccccc2c1)C1CCC([O-])C1, 50.9
NCC(=O)[CH]C(O)c1ccccc1: NCC(=O)[CH-]C(O)c1ccccc1, 58.9
[CH2]C(=O)c1ccc2ccc(C(=O)O)nc2c1: [CH2-]C(=O)c1ccc2ccc(C(=O)O)nc2c1, 59.6
CC(C)C1=CC(c2ccccc2)=N[N]1: CC(C)c1cc(-c2ccccc2)n[n-]1, 65.6
NCC(=O)CC([O])c1ccccc1: NCC(=O)CC([O-])c1ccccc1, 65.6
CC(=O)c1ccc2ccc(C([O])=O)nc2c1: CC(=O)c1ccc2ccc(C(=O)[O-])nc2c1, 88.4